Reaction enthalpies from bond strengths (computed, isolated molecules, 298.15 K, bond dissociation enthalpies in kcal/mol, from a machine-learned potential, ±0.5 kcal/mol):

CC(=O)c1cscc1[N+](=O)[O-] + Br -> O=[N+]([O-])c1cscc1Br + CC=O; broken C-C in CC(=O)c1cscc1[N+](=O)[O-] 97.8, Br-H in Br 87.2; formed C-Br in O=[N+]([O-])c1cscc1Br 80.7, C-H in CC=O 89.1; ΔH 185.0 - 169.8 = 15.2 kcal/mol

CC(C)(C)c1cscc1C(=O)O + [H][H] -> O + CC(C)(C)c1cscc1C=O; broken O-C in CC(C)(C)c1cscc1C(=O)O 106.8, H-H in [H][H] 104.1; formed O-H in O 118.6, C-H in CC(C)(C)c1cscc1C=O 89.3; ΔH 210.9 - 207.9 = 3.0 kcal/mol

CC(C)(C)c1cscc1C=O + F -> CF + CC(C)c1cscc1C=O; broken C-C in CC(C)(C)c1cscc1C=O 78.5, F-H in F 136.3; formed C-F in CF 110.3, C-H in CC(C)c1cscc1C=O 90.7; ΔH 214.8 - 201.0 = 13.8 kcal/mol

CC(C)(C)c1cscc1CO + BrBr -> CC(C)(C)c1cscc1Br + OCBr; broken C-C in CC(C)(C)c1cscc1CO 98.2, Br-Br in BrBr 46.0; formed C-Br in CC(C)(C)c1cscc1Br 81.3, C-Br in OCBr 68.7; ΔH 144.2 - 150.0 = -5.8 kcal/mol